Tautomeric equilibria, calculated (isolated molecules, 298.15 K, ±1.9 kJ/mol)

tautomer A	tautomer B	ΔH (A to B) (kJ/mol)	ΔG (A to B) (kJ/mol)
CC(C=O)CCCN	CC(=CO)CCCN	5	8
C=Cc1cc(C(N)=O)cc([N+](=O)[O-])c1	C=Cc1cc(C(=N)O)cc([N+](=O)[O-])c1	49	51
COOC(=O)COC(C)=O	C=C(O)OCC(=O)OOC	114	118
COOC(=O)COC(C)=O	C=C(O)OC=C(O)OOC	204	204
COOC(=O)COC(C)=O	COOC(O)=COC(C)=O	93	94